Relaxed molecules: calculated positions (Å); atoms in the order of the SMILES, hydrogens last

## CC(=O)[SiH2]OCc1ccncc1

{"atoms": ["C", "C", "O", "Si", "O", "C", "C", "C", "C", "N", "C", "C", "H", "H", "H", "H", "H", "H", "H", "H", "H", "H", "H"],
 "positions": [[2.395, -1.217, -2.352], [1.401, -0.197, -1.862], [0.36, 0.014, -2.466], [1.747, 0.781, -0.248], [0.663, 1.98, -0.056], [-0.759, 1.857, -0.09], [-1.236, 0.676, 0.709], [-1.19, 0.689, 2.101], [-1.586, -0.442, 2.799], [-2.018, -1.563, 2.211], [-2.065, -1.565, 0.878], [-1.686, -0.483, 0.088], [2.583, -1.956, -1.57], [3.347, -0.727, -2.563], [2.023, -1.708, -3.248], [3.067, 1.426, -0.337], [1.744, -0.201, 0.857], [-1.152, 2.781, 0.331], [-1.083, 1.766, -1.125], [-0.847, 1.567, 2.633], [-1.559, -0.455, 3.881], [-2.42, -2.477, 0.417], [-1.729, -0.546, -0.99]]}

## C[C@@H]1C[C@H]1B(O)O

{"atoms": ["C", "C", "C", "C", "B", "O", "O", "H", "H", "H", "H", "H", "H", "H", "H", "H"],
 "positions": [[0.969, -0.673, -1.882], [-0.011, -0.066, -0.917], [0.25, 1.283, -0.347], [0.375, 0.056, 0.547], [-0.676, -0.213, 1.653], [-1.999, 0.134, 1.547], [-0.285, -0.838, 2.798], [0.772, -0.346, -2.903], [0.924, -1.761, -1.858], [1.985, -0.374, -1.624], [-1.049, -0.314, -1.108], [-0.579, 1.954, -0.173], [1.168, 1.774, -0.632], [1.392, -0.243, 0.763], [-2.216, 0.577, 0.727], [-1.022, -0.955, 3.404]]}